Calculated effects of one substituent (isolated molecules, 298.15 K, ±0.02 eV)

Bond dissociation enthalpy

substituent,molecule,product,bond dissociation enthalpy (eV)
tert-butyl,CC(C)(C)c1ccc2c(Br)c[nH]c2c1,CC(C)(C)c1[c]c2[nH]cc(Br)c2cc1 + [H],4.872
cyclopropyl,Brc1c[nH]c2cc(C3CC3)ccc12,Brc1c[nH]c2[c]c(C3CC3)ccc12 + [H],4.921
methylthio,CSc1ccc2c(Br)c[nH]c2c1,CSc1[c]c2[nH]cc(Br)c2cc1 + [H],4.962
amino,Nc1ccc2c(Br)c[nH]c2c1,Nc1[c]c2[nH]cc(Br)c2cc1 + [H],4.964
acetoxy,CC(=O)Oc1ccc2c(Br)c[nH]c2c1,CC(=O)Oc1[c]c2[nH]cc(Br)c2cc1 + [H],4.937
aminomethyl,NCc1ccc2c(Br)c[nH]c2c1,NCc1[c]c2[nH]cc(Br)c2cc1 + [H],4.934
nitro,O=[N+]([O-])c1ccc2c(Br)c[nH]c2c1,O=[N+]([O-])c1[c]c2[nH]cc(Br)c2cc1 + [H],5.052
methyl,Cc1ccc2c(Br)c[nH]c2c1,Cc1[c]c2[nH]cc(Br)c2cc1 + [H],4.927

substituent,molecule,product,bond dissociation enthalpy (eV)
2-hydroxyethyl,O=C(O)CCCCO,O=C(O)[CH]CCCO + [H],4.147
carboxymethyl,O=C(O)CCCC(=O)O,O=C(O)[CH]CCC(=O)O + [H],4.103
propynyl,CC#CCCC(=O)O,CC#CC[CH]C(=O)O + [H],4.125
methylthio,CSCCC(=O)O,CSC[CH]C(=O)O + [H],3.995
4-chlorophenyl,O=C(O)CCc1ccc(Cl)cc1,O=C(O)[CH]Cc1ccc(Cl)cc1 + [H],4.089
vinyl,C=CCCC(=O)O,C=CC[CH]C(=O)O + [H],4.097
cyanomethyl,N#CCCCC(=O)O,N#CCC[CH]C(=O)O + [H],4.144
mercapto,O=C(O)CCS,O=C(O)[CH]CS + [H],4.109

Proton affinity

substituent,molecule,product,proton affinity (eV)
amino,C=CC(N)OC(=O)CC(F)F,C=CC(N)OC(=[OH+])CC(F)F,8.754
trifluoromethoxy,C=CC(OC(=O)CC(F)F)OC(F)(F)F,C=CC(OC(=[OH+])CC(F)F)OC(F)(F)F,8.342
trimethylsilyl,C=CC(OC(=O)CC(F)F)[Si](C)(C)C,C=CC(OC(=[OH+])CC(F)F)[Si](C)(C)C,8.791
chloromethyl,C=CC(CCl)OC(=O)CC(F)F,C=CC(CCl)OC(=[OH+])CC(F)F,8.582
trifluoromethyl,C=CC(OC(=O)CC(F)F)C(F)(F)F,C=CC(OC(=[OH+])CC(F)F)C(F)(F)F,8.270
H,C=CCOC(=O)CC(F)F,C=CCOC(=[OH+])CC(F)F,8.566
fluoro,C=CC(F)OC(=O)CC(F)F,C=CC(F)OC(=[OH+])CC(F)F,8.276